## Effects of one substituent, computed (gas phase, 298.15 K, ±3 kJ/mol)

### Bond dissociation enthalpy

substituent	molecule	product	bond dissociation enthalpy (kJ/mol)
dimethylamino	CN(C)c1ccc2cccc(C(C)(C)C)c2c1	CN(C)c1ccc2cc[c]c(C(C)(C)C)c2c1 + [H]	458.8
amino	CC(C)(C)c1cccc2ccc(N)cc12	CC(C)(C)c1[c]ccc2ccc(N)cc12 + [H]	459.0
methoxy	COc1ccc2cccc(C(C)(C)C)c2c1	COc1ccc2cc[c]c(C(C)(C)C)c2c1 + [H]	459.2
tert-butyl	CC(C)(C)c1ccc2cccc(C(C)(C)C)c2c1	CC(C)(C)c1ccc2cc[c]c(C(C)(C)C)c2c1 + [H]	459.3
aminomethyl	CC(C)(C)c1cccc2ccc(CN)cc12	CC(C)(C)c1[c]ccc2ccc(CN)cc12 + [H]	459.4
isopropyl	CC(C)c1ccc2cccc(C(C)(C)C)c2c1	CC(C)c1ccc2cc[c]c(C(C)(C)C)c2c1 + [H]	459.4
cyclopropyl	CC(C)(C)c1cccc2ccc(C3CC3)cc12	CC(C)(C)c1[c]ccc2ccc(C3CC3)cc12 + [H]	459.4
methyl	Cc1ccc2cccc(C(C)(C)C)c2c1	Cc1ccc2cc[c]c(C(C)(C)C)c2c1 + [H]	459.4
methylthio	CSc1ccc2cccc(C(C)(C)C)c2c1	CSc1ccc2cc[c]c(C(C)(C)C)c2c1 + [H]	459.4
ethyl	CCc1ccc2cccc(C(C)(C)C)c2c1	CCc1ccc2cc[c]c(C(C)(C)C)c2c1 + [H]	459.5
hydroxy	CC(C)(C)c1cccc2ccc(O)cc12	CC(C)(C)c1[c]ccc2ccc(O)cc12 + [H]	459.5
acetamido	CC(=O)Nc1ccc2cccc(C(C)(C)C)c2c1	CC(=O)Nc1ccc2cc[c]c(C(C)(C)C)c2c1 + [H]	459.6
mercapto	CC(C)(C)c1cccc2ccc(S)cc12	CC(C)(C)c1[c]ccc2ccc(S)cc12 + [H]	459.6
H	1-tert-butylnaphthalene, CC(C)(C)c1cccc2ccccc12	CC(C)(C)c1[c]ccc2ccccc12 + [H]	459.8
hydroxymethyl	CC(C)(C)c1cccc2ccc(CO)cc12	CC(C)(C)c1[c]ccc2ccc(CO)cc12 + [H]	459.8
vinyl	C=Cc1ccc2cccc(C(C)(C)C)c2c1	C=Cc1ccc2cc[c]c(C(C)(C)C)c2c1 + [H]	459.9
fluoro	CC(C)(C)c1cccc2ccc(F)cc12	CC(C)(C)c1[c]ccc2ccc(F)cc12 + [H]	460.1
ethynyl	C#Cc1ccc2cccc(C(C)(C)C)c2c1	C#Cc1ccc2cc[c]c(C(C)(C)C)c2c1 + [H]	460.3
chloro	CC(C)(C)c1cccc2ccc(Cl)cc12	CC(C)(C)c1[c]ccc2ccc(Cl)cc12 + [H]	460.3
bromo	CC(C)(C)c1cccc2ccc(Br)cc12	CC(C)(C)c1[c]ccc2ccc(Br)cc12 + [H]	460.3
acetoxy	CC(=O)Oc1ccc2cccc(C(C)(C)C)c2c1	CC(=O)Oc1ccc2cc[c]c(C(C)(C)C)c2c1 + [H]	460.3
acetyl	CC(=O)c1ccc2cccc(C(C)(C)C)c2c1	CC(=O)c1ccc2cc[c]c(C(C)(C)C)c2c1 + [H]	460.5
carbamoyl	CC(C)(C)c1cccc2ccc(C(N)=O)cc12	CC(C)(C)c1[c]ccc2ccc(C(N)=O)cc12 + [H]	460.6
methoxycarbonyl	COC(=O)c1ccc2cccc(C(C)(C)C)c2c1	COC(=O)c1ccc2cc[c]c(C(C)(C)C)c2c1 + [H]	460.7
carboxy	CC(C)(C)c1cccc2ccc(C(=O)O)cc12	CC(C)(C)c1[c]ccc2ccc(C(=O)O)cc12 + [H]	460.7
trifluoromethyl	CC(C)(C)c1cccc2ccc(C(F)(F)F)cc12	CC(C)(C)c1[c]ccc2ccc(C(F)(F)F)cc12 + [H]	460.8
formyl	CC(C)(C)c1cccc2ccc(C=O)cc12	CC(C)(C)c1[c]ccc2ccc(C=O)cc12 + [H]	460.9
cyano	CC(C)(C)c1cccc2ccc(C#N)cc12	CC(C)(C)c1[c]ccc2ccc(C#N)cc12 + [H]	461.0
methylsulfonyl	CC(C)(C)c1cccc2ccc(S(C)(=O)=O)cc12	CC(C)(C)c1[c]ccc2ccc(S(C)(=O)=O)cc12 + [H]	461.2
nitro	CC(C)(C)c1cccc2ccc([N+](=O)[O-])cc12	CC(C)(C)c1[c]ccc2ccc([N+](=O)[O-])cc12 + [H]	461.5

substituent	molecule	product	bond dissociation enthalpy (kJ/mol)
bromo	CC(C)(Br)CBr	CC(C)(Br)[CH]Br + [H]	409.6
dimethylamino	CN(C)C(C)(C)CBr	CN(C)C(C)(C)[CH]Br + [H]	410.1
tert-butyl	CC(C)(C)C(C)(C)CBr	CC(C)(C)C(C)(C)[CH]Br + [H]	411.2
methoxy	COC(C)(C)CBr	COC(C)(C)[CH]Br + [H]	411.6
methylthio	CSC(C)(C)CBr	CSC(C)(C)[CH]Br + [H]	411.6
acetyl	CC(=O)C(C)(C)CBr	CC(=O)C(C)(C)[CH]Br + [H]	411.6
methylsulfonyl	CC(C)(CBr)S(C)(=O)=O	CC(C)([CH]Br)S(C)(=O)=O + [H]	411.8
mercapto	CC(C)(S)CBr	CC(C)(S)[CH]Br + [H]	411.9
isopropyl	CC(C)C(C)(C)CBr	CC(C)C(C)(C)[CH]Br + [H]	413.0
phenyl	CC(C)(CBr)c1ccccc1	CC(C)([CH]Br)c1ccccc1 + [H]	413.7
acetoxy	CC(=O)OC(C)(C)CBr	CC(=O)OC(C)(C)[CH]Br + [H]	414.0
ethyl	CCC(C)(C)CBr	CCC(C)(C)[CH]Br + [H]	414.3
formyl	CC(C)(C=O)CBr	CC(C)([CH]Br)C=O + [H]	414.6
H	CC(C)CBr	CC(C)[CH]Br + [H]	414.9
chloro	CC(C)(Cl)CBr	CC(C)(Cl)[CH]Br + [H]	415.1
amino	CC(C)(N)CBr	CC(C)(N)[CH]Br + [H]	415.2
nitro	CC(C)(CBr)[N+](=O)[O-]	CC(C)([CH]Br)[N+](=O)[O-] + [H]	415.2
cyclopropyl	CC(C)(CBr)C1CC1	CC(C)([CH]Br)C1CC1 + [H]	415.5
aminomethyl	CC(C)(CN)CBr	CC(C)([CH]Br)CN + [H]	415.6
benzyl	CC(C)(CBr)Cc1ccccc1	CC(C)([CH]Br)Cc1ccccc1 + [H]	415.8
methyl	CC(C)(C)CBr	CC(C)(C)[CH]Br + [H]	415.8
hydroxymethyl	CC(C)(CO)CBr	CC(C)([CH]Br)CO + [H]	415.9
vinyl	C=CC(C)(C)CBr	C=CC(C)(C)[CH]Br + [H]	416.3
trifluoromethyl	CC(C)(CBr)C(F)(F)F	CC(C)([CH]Br)C(F)(F)F + [H]	416.6
carbamoyl	CC(C)(CBr)C(N)=O	CC(C)([CH]Br)C(N)=O + [H]	416.8
methoxycarbonyl	COC(=O)C(C)(C)CBr	COC(=O)C(C)(C)[CH]Br + [H]	417.3
carboxy	CC(C)(CBr)C(=O)O	CC(C)([CH]Br)C(=O)O + [H]	418.5
fluoro	CC(C)(F)CBr	CC(C)(F)[CH]Br + [H]	418.6
ethynyl	C#CC(C)(C)CBr	C#CC(C)(C)[CH]Br + [H]	418.6
cyano	CC(C)(C#N)CBr	CC(C)(C#N)[CH]Br + [H]	418.9
acetamido	CC(=O)NC(C)(C)CBr	CC(=O)NC(C)(C)[CH]Br + [H]	419.2
hydroxy	CC(C)(O)CBr	CC(C)(O)[CH]Br + [H]	420.7

### Hydrolysis of the C(=O)-O bond with O

substituent	molecule	product	reaction enthalpy (kJ/mol)
bromo	O=C(OCBr)c1cccc(CO)c1	O=C(O)c1cccc(CO)c1 + OCBr	-3.7
fluoro	O=C(OCF)c1cccc(CO)c1	O=C(O)c1cccc(CO)c1 + OCF	-2.3
methylsulfonyl	CS(=O)(=O)COC(=O)c1cccc(CO)c1	CS(=O)(=O)CO + O=C(O)c1cccc(CO)c1	-0.6
nitro	O=C(OC[N+](=O)[O-])c1cccc(CO)c1	O=C(O)c1cccc(CO)c1 + O=[N+]([O-])CO	-0.2
formyl	O=CCOC(=O)c1cccc(CO)c1	O=C(O)c1cccc(CO)c1 + O=CCO	2.4
chloro	O=C(OCCl)c1cccc(CO)c1	O=C(O)c1cccc(CO)c1 + OCCl	2.8
acetyl	CC(=O)COC(=O)c1cccc(CO)c1	CC(=O)CO + O=C(O)c1cccc(CO)c1	3.0
methoxy	COCOC(=O)c1cccc(CO)c1	COCO + O=C(O)c1cccc(CO)c1	3.6
carboxy	O=C(O)COC(=O)c1cccc(CO)c1	O=C(O)CO + O=C(O)c1cccc(CO)c1	5.0
carbamoyl	NC(=O)COC(=O)c1cccc(CO)c1	NC(=O)CO + O=C(O)c1cccc(CO)c1	6.8
methylthio	CSCOC(=O)c1cccc(CO)c1	CSCO + O=C(O)c1cccc(CO)c1	6.8
trifluoromethyl	O=C(OCC(F)(F)F)c1cccc(CO)c1	O=C(O)c1cccc(CO)c1 + OCC(F)(F)F	8.1
cyano	N#CCOC(=O)c1cccc(CO)c1	N#CCO + O=C(O)c1cccc(CO)c1	10.2
aminomethyl	NCCOC(=O)c1cccc(CO)c1	NCCO + O=C(O)c1cccc(CO)c1	11.6
acetamido	CC(=O)NCOC(=O)c1cccc(CO)c1	CC(=O)NCO + O=C(O)c1cccc(CO)c1	12.4
mercapto	O=C(OCS)c1cccc(CO)c1	O=C(O)c1cccc(CO)c1 + OCS	13.6
ethynyl	C#CCOC(=O)c1cccc(CO)c1	C#CCO + O=C(O)c1cccc(CO)c1	13.7
hydroxy	O=C(OCO)c1cccc(CO)c1	O=C(O)c1cccc(CO)c1 + OCO	15.0
hydroxymethyl	O=C(OCCO)c1cccc(CO)c1	O=C(O)c1cccc(CO)c1 + OCCO	15.3
vinyl	C=CCOC(=O)c1cccc(CO)c1	C=CCO + O=C(O)c1cccc(CO)c1	16.4
amino	NCOC(=O)c1cccc(CO)c1	NCO + O=C(O)c1cccc(CO)c1	17.5
cyclopropyl	O=C(OCC1CC1)c1cccc(CO)c1	O=C(O)c1cccc(CO)c1 + OCC1CC1	18.0
phenyl	O=C(OCc1ccccc1)c1cccc(CO)c1	O=C(O)c1cccc(CO)c1 + OCc1ccccc1	18.5
dimethylamino	CN(C)COC(=O)c1cccc(CO)c1	CN(C)CO + O=C(O)c1cccc(CO)c1	19.8
methyl	CCOC(=O)c1cccc(CO)c1	CCO + O=C(O)c1cccc(CO)c1	20.6
H	COC(=O)c1cccc(CO)c1	CO + O=C(O)c1cccc(CO)c1	20.7
isopropyl	CC(C)COC(=O)c1cccc(CO)c1	CC(C)CO + O=C(O)c1cccc(CO)c1	21.2
ethyl	CCCOC(=O)c1cccc(CO)c1	CCCO + O=C(O)c1cccc(CO)c1	21.3
tert-butyl	CC(C)(C)COC(=O)c1cccc(CO)c1	CC(C)(C)CO + O=C(O)c1cccc(CO)c1	21.7